# Bonds broken and formed, calculated (gas phase, 298.15 K, bond dissociation enthalpies in kcal/mol, from a machine-learned potential, ±0.5 kcal/mol)

C#Cc1nnc(O)s1 + methane, C → methanol, CO + C#Cc1nncs1
Broken: O-C in C#Cc1nnc(O)s1 114.3, C-H in methane, C 104.7
Formed: O-C in methanol, CO 91.8, C-H in C#Cc1nncs1 113.6
ΔH = 219.0 - 205.4 = 13.6 kcal/mol

C#Cc1nncc(C(C)C)c1C(=O)Oc1cnc(Br)nc1 + hydrogen chloride, Cl → C#Cc1nncc(C(C)C)c1C(=O)Oc1cnc(Cl)nc1 + hydrogen bromide, Br
Broken: C-Br in C#Cc1nncc(C(C)C)c1C(=O)Oc1cnc(Br)nc1 78.0, Cl-H in hydrogen chloride, Cl 103.0
Formed: C-Cl in C#Cc1nncc(C(C)C)c1C(=O)Oc1cnc(Cl)nc1 93.4, Br-H in hydrogen bromide, Br 87.2
ΔH = 181.0 - 180.6 = 0.4 kcal/mol

C#Cc1nncs1 + methane, C → propyne, C#CC + c1nncs1
Broken: C-C in C#Cc1nncs1 138.4, C-H in methane, C 104.7
Formed: C-C in propyne, C#CC 126.2, C-H in c1nncs1 114.2
ΔH = 243.1 - 240.4 = 2.7 kcal/mol